Reaction enthalpies from bond strengths (calculated, gas phase, 298.15 K, bond dissociation enthalpies in kJ/mol, ±1.9 kJ/mol):

CC(C)(Cl)CC=O + hydrogen chloride (Cl) → O=CCl + CC(C)(C)Cl
Broken: C-C in CC(C)(Cl)CC=O 343.7, Cl-H in hydrogen chloride (Cl) 431.1
Formed: C-Cl in O=CCl 347.1, C-H in CC(C)(C)Cl 425.3
ΔH = 774.8 - 772.4 = 2.4 kJ/mol